Geometry, computed (isolated molecules, Å, at the energy minimum)

13
C4H6N2O
H -1.0049 -0.9497 1.6059
C -0.4017 -0.4505 0.8497
O 1.8327 1.0820 -0.1742
H 0.5598 -0.8161 -1.0858
H 0.7322 3.2433 -0.7856
H -0.2383 -3.1468 -1.2485
H -0.6417 2.9619 0.2180
N -0.1066 0.7716 1.0770
C -0.4774 -2.5248 -0.3992
N 0.1444 2.6004 -0.2881
C -0.0512 -1.2604 -0.3137
C 0.7265 1.4533 0.1547
H -1.0738 -2.9644 0.3898

Structure: C=C/C=N\C(N)=O

19
C7H11N
H 0.5404 -1.7823 -2.4741
C -0.0120 -2.2716 -0.4075
H -0.8907 -2.6680 0.0987
H -0.5580 1.0631 2.6454
C 0.1706 -0.7936 -0.0208
H 0.2166 3.3180 2.4800
H 0.8297 -2.9445 -0.2615
C 0.6336 3.1066 1.5038
H 1.2125 -0.4911 -0.1588
H 0.9452 1.6924 -0.0161
H 1.1296 3.9153 0.9881
H -0.3824 0.4680 -1.8275
C -0.6719 -0.4168 -1.2635
C -0.3465 -1.8101 -1.8435
N -0.3344 -0.4005 1.2770
C -0.1514 0.8008 1.6695
C 0.5311 1.8873 0.9637
H -1.1402 -2.3331 -2.3701
H -1.7218 -0.3398 -0.9828

Structure: C=C/C=N\C1CCC1

13
C5H7N
C 1.8394 1.2688 -1.8743
C 0.2900 0.0972 -0.3965
C 1.1567 1.2134 -0.7252
N -0.3569 0.0603 0.7096
H -1.8461 -0.4097 2.8000
H -2.5139 -2.0408 2.2060
H 1.2204 2.0030 0.0113
H 2.4808 2.1039 -2.1109
C -1.1671 -1.0574 0.9246
H -1.1960 -1.8236 0.1508
H 1.7678 0.4723 -2.6030
C -1.8859 -1.1788 2.0431
H 0.2111 -0.7086 -1.1354

Structure: C=C/C=N/C=C

11
C4H5NO
H 1.6527 -1.5624 1.8005
N -0.7529 0.7511 -1.2871
H -0.0834 0.1071 1.2873
H -1.3133 2.5695 -0.4463
H 0.6227 -0.6802 -1.6469
C -1.5274 1.4926 -0.3943
C 0.4427 -0.4173 0.5016
O -2.4084 1.0395 0.2934
C 0.0929 -0.1145 -0.8832
C 1.3809 -1.3268 0.7828
H 1.8936 -1.8588 -0.0078

Structure: C=C/C=N\C=O

15
C5H9N
H 0.5918 -1.3534 0.7316
H -2.3332 0.4789 -2.3841
H 1.6432 1.2801 1.8855
H 2.6441 -0.1179 1.4688
C -0.7333 -0.2516 -1.2230
C 1.7261 0.4163 1.2284
C -1.4105 -0.0866 -2.3643
N -0.7102 0.2696 1.1973
H 1.7947 0.7784 0.2027
C -1.2162 0.3405 0.0282
H 0.4886 -0.8723 2.4174
H -2.1272 0.9300 -0.0691
C 0.5162 -0.4902 1.3981
H 0.1896 -0.8143 -1.2216
H -1.0637 -0.5075 -3.2962

Structure: C=C/C=N\CC

16
C6H9N
H 0.9554 2.4433 -1.2789
H -1.1677 -0.8060 1.0111
N -0.5411 0.4289 -0.6070
H -0.3062 -3.9623 -0.6961
H 1.8968 2.5730 1.6488
H 2.4300 3.6786 0.2679
C -0.5636 -3.0671 -0.1495
C -1.3050 -0.6859 -0.0706
C 1.0310 2.1777 -0.2330
H -0.5182 -3.1129 0.9308
H -0.9568 -1.9156 -1.8598
C 0.2156 1.0523 0.2050
C -0.9272 -1.9513 -0.7777
H 0.2878 0.7705 1.2628
H -2.3599 -0.4704 -0.2578
C 1.8292 2.8472 0.6041

Structure: C=C/C=N/CC=C